## Calculated geometry and vibrations (gas phase, Å, at the energy minimum)

### FC(F)(F)COc1ccccc1, C8H7F3O

19
C8H7F3O
F -3.916 -1.554 -0.746
C -3.250 -0.459 -0.357
F -3.554 0.524 -1.201
F -3.697 -0.116 0.848
C -1.771 -0.760 -0.348
O -1.114 0.413 0.041
C 0.250 0.359 0.122
C 1.005 -0.771 -0.168
C 2.394 -0.707 -0.053
C 3.021 0.463 0.346
C 2.249 1.588 0.634
C 0.870 1.541 0.524
H -1.486 -1.076 -1.354
H -1.599 -1.579 0.354
H 0.540 -1.694 -0.480
H 2.981 -1.586 -0.280
H 4.097 0.504 0.431
H 2.726 2.506 0.946
H 0.255 2.402 0.742

Vibrational wavenumbers, cm⁻¹: 38, 47, 103, 136, 209, 236, 312, 373, 419, 467, 512, 546, 557, 579, 623, 687, 702, 764, 830, 836, 886, 900, 978, 999, 1007, 1016, 1046, 1103, 1128, 1173, 1196, 1204, 1206, 1278, 1319, 1327, 1336, 1361, 1463, 1494, 1508, 1536, 1640, 1654, 3037, 3094, 3187, 3195, 3208, 3214, 3217
Zero-point energy: 364.2 kJ/mol
Entropy at 298.15 K (vibrations below 60 cm^-1 counted as 60): 420.7 J/(mol K)
Rotational constants (GHz): 2.740, 0.418, 0.388

### COCNc1cccc(C)c1, C9H13NO

24
C9H13NO
C -0.576 3.391 0.777
O -0.950 2.161 1.363
C 0.153 1.440 1.857
N 1.081 1.042 0.840
C 0.864 -0.102 0.074
C 1.944 -0.728 -0.557
C 1.734 -1.858 -1.330
C 0.454 -2.382 -1.487
C -0.630 -1.764 -0.872
C -2.026 -2.285 -1.070
C -0.420 -0.623 -0.097
H 0.058 3.236 -0.097
H -0.042 4.018 1.498
H -1.493 3.890 0.479
H -0.285 0.576 2.360
H 0.702 2.048 2.582
H 2.046 1.244 1.031
H 2.943 -0.329 -0.431
H 2.576 -2.340 -1.807
H 0.299 -3.266 -2.091
H -2.519 -1.760 -1.890
H -2.632 -2.141 -0.177
H -2.017 -3.346 -1.313
H -1.264 -0.123 0.358

Vibrational wavenumbers, cm⁻¹: 26, 53, 58, 117, 166, 194, 212, 264, 296, 375, 384, 450, 453, 526, 548, 584, 675, 705, 734, 784, 876, 892, 927, 948, 980, 1011, 1022, 1062, 1080, 1106, 1134, 1168, 1185, 1186, 1209, 1230, 1293, 1323, 1352, 1356, 1415, 1421, 1463, 1479, 1492, 1495, 1497, 1503, 1521, 1524, 1554, 1646, 1660, 3000, 3011, 3038, 3077, 3080, 3105, 3127, 3148, 3166, 3180, 3188, 3198, 3642
Zero-point energy: 541.7 kJ/mol
Entropy at 298.15 K (vibrations below 60 cm^-1 counted as 60): 442.2 J/(mol K)
Rotational constants (GHz): 1.954, 0.673, 0.540

### N[C@H]1O[C@@H]1C(F)(F)F, C3H4F3NO

12
C3H4F3NO
N 1.550 0.508 1.320
C 0.642 -0.280 0.596
O -0.723 -0.432 1.063
C -0.473 0.321 -0.116
C -0.998 -0.275 -1.391
F -0.741 -1.577 -1.485
F -0.440 0.334 -2.443
F -2.320 -0.113 -1.486
H 1.117 1.339 1.694
H 1.972 -0.012 2.076
H 1.060 -1.203 0.220
H -0.646 1.389 -0.050

Vibrational wavenumbers, cm⁻¹: 68, 150, 194, 290, 337, 388, 412, 502, 549, 593, 695, 764, 817, 874, 949, 1079, 1098, 1165, 1193, 1212, 1275, 1302, 1326, 1416, 1552, 1673, 3147, 3193, 3537, 3629
Zero-point energy: 211.6 kJ/mol
Entropy at 298.15 K (vibrations below 60 cm^-1 counted as 60): 357.5 J/(mol K)
Rotational constants (GHz): 4.016, 1.369, 1.289

### CS(=O)(=O)c1cc(-c2ccc(Cl)cc2)no1, C10H8ClNO3S

24
C10H8ClNO3S
C -4.070 -2.029 -0.061
S -3.128 -1.510 -1.454
O -2.454 -2.635 -2.020
O -3.941 -0.654 -2.255
C -1.861 -0.536 -0.711
C -0.519 -0.682 -0.745
C -0.054 0.435 0.014
C 1.328 0.816 0.324
C 2.394 0.113 -0.235
C 3.706 0.468 0.052
C 3.946 1.535 0.906
Cl 5.574 1.981 1.273
C 2.896 2.250 1.473
C 1.591 1.888 1.180
N -1.060 1.158 0.457
O -2.218 0.547 -0.005
H -4.882 -2.632 -0.461
H -4.460 -1.149 0.441
H -3.437 -2.621 0.594
H 0.031 -1.466 -1.231
H 2.210 -0.716 -0.904
H 4.534 -0.074 -0.381
H 3.106 3.077 2.135
H 0.767 2.435 1.614

Vibrational wavenumbers, cm⁻¹: 7, 30, 61, 67, 102, 158, 190, 198, 209, 283, 299, 322, 356, 372, 405, 411, 472, 506, 516, 522, 579, 640, 659, 689, 733, 752, 783, 838, 841, 857, 945, 962, 968, 968, 980, 992, 1005, 1036, 1066, 1121, 1129, 1157, 1196, 1202, 1280, 1303, 1328, 1356, 1400, 1405, 1458, 1459, 1462, 1479, 1549, 1603, 1630, 1652, 3061, 3167, 3180, 3195, 3205, 3217, 3219, 3290
Zero-point energy: 439.5 kJ/mol
Entropy at 298.15 K (vibrations below 60 cm^-1 counted as 60): 506.7 J/(mol K)
Rotational constants (GHz): 1.751, 0.147, 0.140

### C[Si](C)(CCl)[C@H]1CCOC[C@@H]1/N=C/c1ccncc1, C14H21ClN2OSi

40
C14H21ClN2OSi
C 0.312 2.617 -0.720
Si 1.400 1.119 -0.982
C 3.064 1.627 -1.652
C 0.563 0.036 -2.282
Cl 1.477 -1.493 -2.515
C 1.627 0.172 0.631
C 2.665 0.822 1.556
C 2.808 0.022 2.839
O 1.566 -0.121 3.505
C 0.630 -0.809 2.705
C 0.329 -0.037 1.422
N -0.604 -0.811 0.628
C -1.798 -0.384 0.536
C -2.801 -1.080 -0.284
C -2.464 -2.171 -1.084
C -3.459 -2.763 -1.848
N -4.733 -2.352 -1.867
C -5.042 -1.306 -1.099
C -4.120 -0.639 -0.300
H 0.236 3.208 -1.633
H -0.698 2.335 -0.421
H 0.721 3.265 0.058
H 3.570 2.324 -0.984
H 3.709 0.758 -1.791
H 2.953 2.116 -2.621
H -0.451 -0.247 -2.010
H 0.536 0.532 -3.251
H 1.988 -0.827 0.356
H 3.636 0.880 1.061
H 2.366 1.843 1.811
H 3.217 -0.971 2.611
H 3.472 0.517 3.546
H 1.002 -1.806 2.439
H -0.273 -0.920 3.304
H -0.095 0.936 1.710
H -2.130 0.531 1.041
H -1.447 -2.537 -1.105
H -3.227 -3.608 -2.482
H -6.075 -0.985 -1.126
H -4.429 0.208 0.298

Vibrational wavenumbers, cm⁻¹: 20, 27, 37, 58, 68, 89, 102, 111, 125, 145, 159, 169, 186, 196, 208, 220, 251, 272, 282, 315, 338, 365, 385, 429, 437, 475, 513, 544, 578, 611, 662, 668, 676, 683, 703, 740, 752, 767, 780, 809, 829, 833, 855, 865, 883, 896, 914, 956, 976, 991, 1005, 1007, 1011, 1024, 1084, 1085, 1089, 1100, 1116, 1131, 1131, 1166, 1205, 1209, 1230, 1238, 1250, 1263, 1275, 1288, 1293, 1306, 1318, 1335, 1354, 1374, 1376, 1380, 1406, 1422, 1438, 1442, 1459, 1462, 1469, 1472, 1482, 1499, 1508, 1529, 1606, 1645, 1696, 2959, 2984, 2995, 3004, 3007, 3023, 3026, 3029, 3070, 3080, 3100, 3106, 3107, 3110, 3112, 3118, 3140, 3173, 3180, 3190, 3205
Zero-point energy: 866.4 kJ/mol
Entropy at 298.15 K (vibrations below 60 cm^-1 counted as 60): 622.4 J/(mol K)
Rotational constants (GHz): 0.425, 0.202, 0.166

### CCOc1nsc(CS)n1, C5H8N2OS2

18
C5H8N2OS2
C -0.166 2.455 -2.617
C -0.850 1.476 -1.699
O 0.182 0.803 -0.960
C -0.238 -0.121 -0.106
N -1.507 -0.421 0.057
S -1.572 -1.613 1.196
C 0.129 -1.637 1.388
C 0.864 -2.505 2.348
S 1.363 -1.589 3.836
N 0.725 -0.772 0.613
H -0.912 2.993 -3.199
H 0.500 1.935 -3.303
H 0.416 3.175 -2.046
H -1.518 1.972 -0.995
H -1.430 0.735 -2.247
H 0.234 -3.320 2.701
H 1.739 -2.924 1.859
H 2.040 -0.643 3.175

Vibrational wavenumbers, cm⁻¹: 35, 58, 86, 125, 148, 232, 248, 283, 293, 318, 346, 477, 570, 626, 695, 709, 733, 760, 819, 820, 874, 919, 1008, 1051, 1111, 1147, 1150, 1189, 1244, 1302, 1308, 1362, 1405, 1436, 1473, 1495, 1508, 1512, 1534, 1567, 2706, 3054, 3058, 3082, 3103, 3135, 3143, 3144
Zero-point energy: 349.3 kJ/mol
Entropy at 298.15 K (vibrations below 60 cm^-1 counted as 60): 434.7 J/(mol K)
Rotational constants (GHz): 2.194, 0.474, 0.411